## Calculated acidities (isolated molecules, 298.15 K, ±0.6 kcal/mol)

### CC(=O)Oc1ccc(C(F)(F)F)cc1S

{"ion_formed": "CC(=O)Oc1ccc(C(F)(F)F)cc1[S-]", "atom": "S", "deprotonation_enthalpy_kcal_per_mol": 325.6}
{"ion_formed": "[CH2-]C(=O)Oc1ccc(C(F)(F)F)cc1S", "atom": "C", "deprotonation_enthalpy_kcal_per_mol": 349.5}

### CC(=O)Oc1ccc(CO)c(OC(C)=O)c1

{"ion_formed": "[CH2-]C(=O)Oc1cc(OC(C)=O)ccc1CO", "atom": "C", "deprotonation_enthalpy_kcal_per_mol": 352.5}
{"ion_formed": "[CH2-]C(=O)Oc1ccc(CO)c(OC(C)=O)c1", "atom": "C", "deprotonation_enthalpy_kcal_per_mol": 356.7}
{"ion_formed": "CC(=O)Oc1ccc(C[O-])c(OC(C)=O)c1", "atom": "O", "deprotonation_enthalpy_kcal_per_mol": 362.9}